## Enthalpies of isomers, calculated (gas phase, 298.15 K, machine-learned potential, ±1.2 kJ/mol)

### C12H15NO4S2

isomer: relative enthalpy (kJ/mol)
C[C@@H](c1cccc(OC(=O)[C@@H]2CCS2)c1)S(N)(=O)=O: 0.0
C[C@@H](c1cccc(OC(=O)[C@H]2CCS2)c1)S(N)(=O)=O: 3.8

### C11H10N2O5

CC(=O)/C=N/OC(=O)Cc1ccc([N+](=O)[O-])cc1: 0.0
CC(=O)/C=N\OC(=O)Cc1ccc([N+](=O)[O-])cc1: 17.2